## Conformers (computed, isolated molecules, atoms numbered as in the SMILES, hydrogens last, ±0.004 eV)

### C=C(C#CC)/C=C/C(F)(F)F

conformer,shape,ΔE (eV)
1,C1-C2-C6-C7 -180°; C6-C7-C8-F9 121°,0.000
2,C1-C2-C6-C7 37°; C6-C7-C8-F9 121°,0.149

18
C=C(C#CC)/C=C/C(F)(F)F conformer 1, 0.000 eV
C -1.984 0.826 1.594
C -0.970 0.406 0.816
C -1.113 0.296 -0.604
C -1.193 0.189 -1.805
C -1.316 0.069 -3.254
C 0.317 0.051 1.416
C 1.374 -0.369 0.720
C 2.669 -0.721 1.362
F 3.006 -1.995 1.111
F 3.668 0.038 0.887
F 2.654 -0.570 2.689
H -2.940 1.094 1.170
H -1.857 0.902 2.664
H -1.556 1.034 -3.698
H -0.386 -0.286 -3.691
H -2.106 -0.632 -3.513
H 0.386 0.147 2.492
H 1.346 -0.478 -0.355

18
C=C(C#CC)/C=C/C(F)(F)F conformer 2, 0.149 eV
C -1.334 -1.034 -1.381
C -0.507 -0.573 -0.429
C -0.623 -0.992 0.935
C -0.689 -1.317 2.097
C -0.786 -1.718 3.495
C 0.589 0.368 -0.728
C 0.489 1.352 -1.620
C 1.614 2.276 -1.932
F 1.937 2.217 -3.233
F 1.281 3.549 -1.678
F 2.720 2.008 -1.236
H -2.133 -1.717 -1.135
H -1.203 -0.746 -2.414
H -1.209 -2.718 3.581
H 0.196 -1.721 3.963
H -1.424 -1.030 4.047
H 1.504 0.247 -0.164
H -0.423 1.549 -2.166

### C=C(C#CC)/C=C\C(F)(F)F

conformer,shape,ΔE (eV)
1,C1-C2-C6-C7 -180°; C6-C7-C8-F9 61°,0.000
2,C1-C2-C6-C7 180°; C6-C7-C8-F9 -61°,0.000
3,C1-C2-C6-C7 50°; C6-C7-C8-F9 157°,0.024

18
C=C(C#CC)/C=C\C(F)(F)F conformer 1, 0.000 eV
C -2.447 1.079 0.740
C -1.174 0.771 0.420
C -0.838 -0.556 0.011
C -0.550 -1.677 -0.331
C -0.141 -3.011 -0.750
C -0.168 1.832 0.509
C 1.149 1.842 0.262
C 2.033 0.725 -0.201
F 1.687 0.234 -1.395
F 3.289 1.183 -0.323
F 2.083 -0.301 0.656
H -3.228 0.335 0.692
H -2.710 2.080 1.051
H 0.924 -3.020 -0.976
H -0.332 -3.738 0.037
H -0.685 -3.321 -1.641
H -0.582 2.779 0.836
H 1.689 2.766 0.403

18
C=C(C#CC)/C=C\C(F)(F)F conformer 2, 0.000 eV
C -2.734 -0.328 -0.378
C -1.387 -0.365 -0.318
C -0.669 0.660 0.370
C -0.055 1.519 0.955
C 0.743 2.524 1.642
C -0.701 -1.481 -0.976
C 0.596 -1.792 -1.093
C 1.795 -1.065 -0.565
F 1.922 0.173 -1.051
F 2.904 -1.734 -0.923
F 1.816 -0.978 0.769
H -3.282 -1.102 -0.897
H -3.289 0.470 0.089
H 0.294 2.791 2.597
H 0.826 3.427 1.040
H 1.746 2.143 1.827
H -1.385 -2.175 -1.451
H 0.861 -2.686 -1.637

18
C=C(C#CC)/C=C\C(F)(F)F conformer 3, 0.024 eV
C -0.200 0.455 1.841
C -0.376 0.012 0.587
C -0.076 -1.337 0.210
C 0.166 -2.461 -0.161
C 0.467 -3.822 -0.589
C -0.955 0.851 -0.483
C -0.611 2.091 -0.837
C 0.502 2.907 -0.259
F 0.877 3.845 -1.140
F 1.588 2.196 0.044
F 0.133 3.557 0.858
H 0.201 -0.198 2.601
H -0.460 1.466 2.113
H 0.605 -4.473 0.272
H 1.378 -3.844 -1.184
H -0.345 -4.222 -1.193
H -1.746 0.381 -1.054
H -1.148 2.595 -1.626

### C=C(C#CC)/C=C/C(F)F

conformer,shape,ΔE (eV)
1,C1-C2-C6-C7 180°; C6-C7-C8-F9 121°,0.000
2,C1-C2-C6-C7 -179°; C6-C7-C8-F9 -6°,0.021
3,C1-C2-C6-C7 36°; C6-C7-C8-F9 -122°,0.136
4,C1-C2-C6-C7 37°; C6-C7-C8-F9 7°,0.167

18
C=C(C#CC)/C=C/C(F)F conformer 1, 0.000 eV
C 1.416 0.742 -2.144
C 0.688 0.348 -1.083
C 0.879 0.930 0.211
C 1.013 1.397 1.317
C 1.192 1.974 2.644
C -0.328 -0.695 -1.232
C -1.098 -1.155 -0.243
C -2.106 -2.216 -0.480
F -1.855 -3.295 0.312
F -3.349 -1.776 -0.140
H 2.168 1.510 -2.054
H 1.256 0.290 -3.112
H 0.456 1.576 3.340
H 1.080 3.056 2.610
H 2.184 1.746 3.030
H -0.439 -1.103 -2.231
H -1.018 -0.772 0.767
H -2.140 -2.557 -1.514

18
C=C(C#CC)/C=C/C(F)F conformer 2, 0.021 eV
C -0.896 1.055 2.281
C -0.465 0.495 1.136
C 0.198 1.273 0.133
C 0.762 1.896 -0.735
C 1.443 2.666 -1.770
C -0.667 -0.935 0.891
C -0.258 -1.570 -0.210
C -0.478 -3.024 -0.441
F -1.026 -3.626 0.645
F 0.717 -3.637 -0.680
H -0.754 2.107 2.477
H -1.393 0.455 3.030
H 0.862 2.668 -2.691
H 2.420 2.239 -1.985
H 1.582 3.697 -1.453
H -1.179 -1.486 1.668
H 0.255 -1.040 -1.002
H -1.122 -3.234 -1.294

18
C=C(C#CC)/C=C/C(F)F conformer 3, 0.136 eV
C 1.287 -0.018 1.760
C 0.387 -0.151 0.771
C -0.189 -1.421 0.444
C -0.700 -2.470 0.130
C -1.300 -3.747 -0.239
C -0.080 0.999 -0.024
C 0.688 2.029 -0.382
C 0.141 3.172 -1.153
F 0.822 3.328 -2.321
F 0.309 4.332 -0.457
H 1.624 -0.876 2.321
H 1.675 0.955 2.023
H -1.736 -3.693 -1.234
H -0.550 -4.536 -0.237
H -2.084 -4.021 0.464
H -1.116 0.971 -0.344
H 1.741 2.077 -0.136
H -0.918 3.069 -1.388

18
C=C(C#CC)/C=C/C(F)F conformer 4, 0.167 eV
C -1.235 1.538 0.904
C -0.453 0.710 0.191
C -0.546 0.637 -1.236
C -0.593 0.542 -2.440
C -0.670 0.443 -3.893
C 0.560 -0.156 0.823
C 0.382 -0.760 1.999
C 1.417 -1.611 2.648
F 2.592 -1.574 1.972
F 1.662 -1.149 3.908
H -1.978 2.153 0.419
H -1.118 1.618 1.975
H -1.004 1.385 -4.325
H -1.373 -0.334 -4.188
H 0.303 0.200 -4.315
H 1.481 -0.312 0.277
H -0.550 -0.674 2.543
H 1.123 -2.657 2.741

### C=C(C#CC)/C=C/Cl

conformer,shape,ΔE (eV)
1,C1-C2-C6-C7 -180°,0.000
2,C1-C2-C6-C7 -180°,0.000
3,C1-C2-C6-C7 38°,0.144

15
C=C(C#CC)/C=C/Cl conformer 1, 0.000 eV
C -1.225 1.656 1.299
C -0.328 0.735 0.901
C -0.424 0.122 -0.391
C -0.478 -0.411 -1.474
C -0.562 -1.042 -2.787
C 0.772 0.337 1.779
C 1.689 -0.566 1.431
Cl 2.980 -1.017 2.477
H -1.143 2.113 2.275
H -2.039 1.955 0.657
H -0.516 -0.294 -3.575
H 0.259 -1.741 -2.931
H -1.497 -1.589 -2.890
H 0.824 0.815 2.749
H 1.688 -1.073 0.479

15
C=C(C#CC)/C=C/Cl conformer 2, 0.000 eV
C -0.993 -2.055 -0.848
C -0.378 -1.146 -0.070
C -0.168 0.195 -0.530
C 0.020 1.333 -0.889
C 0.239 2.703 -1.343
C 0.093 -1.504 1.268
C 0.706 -0.639 2.078
Cl 1.254 -1.081 3.648
H -1.341 -1.798 -1.836
H -1.148 -3.064 -0.494
H -0.479 3.379 -0.881
H 0.127 2.771 -2.423
H 1.240 3.039 -1.082
H -0.075 -2.522 1.593
H 0.900 0.387 1.809

15
C=C(C#CC)/C=C/Cl conformer 3, 0.144 eV
C 0.139 -2.032 0.461
C -0.057 -0.837 -0.122
C 0.492 0.363 0.434
C 0.945 1.397 0.865
C 1.499 2.633 1.408
C -0.830 -0.678 -1.368
C -1.923 -1.394 -1.624
Cl -2.808 -1.238 -3.094
H -0.232 -2.937 0.003
H 0.684 -2.111 1.389
H 0.820 3.069 2.138
H 1.663 3.361 0.617
H 2.450 2.442 1.900
H -0.499 0.073 -2.073
H -2.342 -2.111 -0.935

### C=C(C#CC)/C=C\Cl

conformer,shape,ΔE (eV)
1,C1-C2-C6-C7 180°,0.000
2,C1-C2-C6-C7 35°,0.022

15
C=C(C#CC)/C=C\Cl conformer 1, 0.000 eV
C 0.736 -1.029 2.021
C 0.209 -0.155 1.139
C 0.201 -0.474 -0.256
C 0.206 -0.774 -1.426
C 0.184 -1.080 -2.850
C -0.342 1.103 1.642
C -0.910 2.138 1.015
Cl -1.180 2.313 -0.674
H 1.154 -1.967 1.691
H 0.747 -0.803 3.078
H 1.193 -1.232 -3.229
H -0.271 -0.261 -3.405
H -0.392 -1.984 -3.042
H -0.277 1.217 2.718
H -1.258 2.990 1.577

15
C=C(C#CC)/C=C\Cl conformer 2, 0.022 eV
C -1.828 0.884 -0.454
C -0.615 0.584 0.041
C 0.190 -0.438 -0.563
C 0.902 -1.290 -1.040
C 1.745 -2.325 -1.628
C 0.010 1.272 1.181
C -0.554 1.772 2.282
Cl -2.235 1.731 2.661
H -2.215 0.345 -1.305
H -2.429 1.670 -0.026
H 1.742 -3.221 -1.009
H 2.773 -1.978 -1.718
H 1.388 -2.595 -2.620
H 1.090 1.348 1.145
H 0.035 2.240 3.054

### C=C(C#CC)/C=C/F

conformer,shape,ΔE (eV)
1,C1-C2-C6-C7 180°,0.000
2,C1-C2-C6-C7 -42°,0.135

15
C=C(C#CC)/C=C/F conformer 1, 0.000 eV
C 2.322 -0.025 -0.712
C 0.992 -0.222 -0.660
C 0.217 0.295 0.429
C -0.463 0.720 1.334
C -1.263 1.238 2.438
C 0.301 -0.968 -1.709
C -1.010 -1.188 -1.695
F -1.606 -1.878 -2.677
H 2.833 0.525 0.062
H 2.903 -0.416 -1.535
H -0.954 0.788 3.379
H -1.147 2.317 2.522
H -2.318 1.020 2.285
H 0.891 -1.355 -2.529
H -1.696 -0.852 -0.932

15
C=C(C#CC)/C=C/F conformer 2, 0.135 eV
C 0.574 -0.371 -1.983
C 0.464 0.090 -0.726
C -0.712 -0.151 0.057
C -1.687 -0.318 0.751
C -2.871 -0.526 1.576
C 1.527 0.874 -0.071
C 2.808 0.552 -0.192
F 3.770 1.285 0.387
H 1.440 -0.131 -2.583
H -0.206 -0.974 -2.421
H -2.768 -1.428 2.176
H -3.021 0.315 2.250
H -3.759 -0.629 0.955
H 1.246 1.711 0.553
H 3.196 -0.300 -0.730